Calculated reaction energies (isolated molecules, 298.15 K, ±0.03 eV)

| reaction | type | ΔH (eV) |
| --- | --- | --- |
| C1COC2NCC2C1 + ClCl (chlorine) → ClC1COC2NCC2C1 + Cl (hydrogen chloride) | chlorination of a saturated carbon | -1.389 |
| C1COC2NCC2C1 + ClCl (chlorine) → ClC1CCOC2NCC12 + Cl (hydrogen chloride) | chlorination of a saturated carbon | -1.442 |
| C1COC2NCNC2C1 + ClCl (chlorine) → ClC12CCCOC1NCN2 + Cl (hydrogen chloride) | chlorination of a saturated carbon | -1.502 |
| C1COC2NCNC2C1 + ClCl (chlorine) → ClC1COC2NCNC2C1 + Cl (hydrogen chloride) | chlorination of a saturated carbon | -1.175 |
| C1COC2NCOC2C1 + ClCl (chlorine) → ClC12NCOC1CCCO2 + Cl (hydrogen chloride) | chlorination of a saturated carbon | -1.465 |
| C1COC2NCOC2C1 + ClCl (chlorine) → ClC12CCCOC1NCO2 + Cl (hydrogen chloride) | chlorination of a saturated carbon | -1.503 |
| C1COC2OCC2C1 + ClCl (chlorine) → ClC12CCCOC1OC2 + Cl (hydrogen chloride) | chlorination of a saturated carbon | -1.399 |
| C1COC2OCC2C1 + ClCl (chlorine) → ClC1COC2OCC2C1 + Cl (hydrogen chloride) | chlorination of a saturated carbon | -1.335 |
| C1COC2OCNC2C1 + ClCl (chlorine) → ClC1CCOC2OCNC12 + Cl (hydrogen chloride) | chlorination of a saturated carbon | -1.419 |
| C1COC2OCNC2C1 + ClCl (chlorine) → ClC1COC2OCNC2C1 + Cl (hydrogen chloride) | chlorination of a saturated carbon | -1.424 |
| C1COC2SC2C1 + OO (hydrogen peroxide) → O=S1C2CCCOC21 + O (water) | oxidation of the sulfur atom with hydrogen peroxide | -2.039 |
| C1COC2SC2C1 + ClCl (chlorine) → ClC1CCOC2SC12 + Cl (hydrogen chloride) | chlorination of a saturated carbon | -1.313 |
| C1COC2SC2C1 + ClCl (chlorine) → ClC12OCCCC1S2 + Cl (hydrogen chloride) | chlorination of a saturated carbon | -1.207 |